Geometry, computed (isolated molecules, Å, at the energy minimum)

37
C16H18F2O
H -2.535 0.766 -4.088
H -2.383 4.103 2.778
O 1.656 -2.853 -1.416
H 1.175 2.866 2.695
H -1.934 0.930 -0.626
C -0.560 0.603 -2.987
H -1.231 -1.188 -1.111
C 0.606 -0.103 -0.857
C -0.214 -2.028 0.594
C -1.701 2.300 1.002
H 1.632 -0.334 -0.565
F -1.153 3.436 4.191
H -0.320 -3.329 -1.767
C 1.158 -2.596 0.952
C 0.344 -2.454 -1.773
C 1.657 -3.508 -0.157
H 1.878 -1.790 1.105
C 0.945 1.490 1.061
H -0.536 -1.300 1.338
C -0.833 2.848 1.938
H 1.380 -0.153 -2.875
C -1.248 1.344 0.099
H 1.980 1.174 1.086
C -1.613 0.682 -3.569
C -0.204 -1.408 -0.808
H -2.735 2.617 0.977
C -1.329 3.866 2.911
H 2.681 -3.829 0.019
H -0.946 -2.840 0.603
C 0.498 2.441 1.967
C 0.717 0.480 -2.284
C 0.083 0.927 0.116
F -0.620 5.024 2.802
H 1.020 -4.401 -0.218
H 0.397 -2.085 -2.795
H 1.104 -3.158 1.886
H 1.188 1.462 -2.226

Structure: C#CC[C@@H](c1ccc(C(F)F)cc1)[C@@H]1CCCOC1

47
C17H23ClN5P
H 0.234 -5.044 0.659
C -0.515 1.017 -0.783
H 3.438 -2.183 0.152
N 3.185 1.875 1.230
H 0.648 -1.925 3.147
C 3.676 1.799 -0.034
C 2.421 -2.058 -0.222
C -1.027 -1.301 0.022
H -1.893 2.804 -2.455
N -0.585 -4.955 0.079
C -1.427 3.664 -1.978
C -1.118 -3.699 -0.050
C -0.391 -2.529 0.284
H -3.908 -2.168 -1.193
C -2.234 1.280 1.534
H -1.571 1.177 -0.981
C -2.406 -3.559 -0.584
H 0.687 -0.143 0.531
C -0.372 0.017 0.359
C -2.916 -2.296 -0.779
H 0.515 4.299 -1.286
H 0.561 3.033 -2.504
H 2.336 -2.594 -1.166
C -0.956 0.585 1.679
H 4.718 1.618 -0.225
H 2.243 -1.000 -0.403
H 2.594 1.994 -1.990
N 1.903 2.105 1.166
H -1.078 -0.242 2.380
H -4.181 2.424 1.332
H -0.229 1.269 2.119
C 0.162 2.359 -0.500
H 2.391 -2.009 2.938
N -2.251 -1.173 -0.492
H -2.985 -4.433 -0.850
H 1.504 -0.659 2.236
C 2.645 1.988 -0.919
C -3.261 1.902 1.424
P 1.282 -2.829 0.991
H -2.008 3.915 -1.090
H -1.489 4.501 -2.671
Cl 0.151 0.299 -2.293
C 0.026 3.383 -1.621
N 1.562 2.178 -0.135
H -0.312 2.763 0.396
C 1.459 -1.726 2.448
H -1.231 -5.722 0.098

Structure: C#CC[C@@H](c1nccc(N)c1P(C)C)[C@H](Cl)[C@H](CC)n1ccnn1

42
C14H21N3O2S2
H 1.877 2.784 3.078
C -1.644 1.016 -0.768
H -0.978 2.660 0.438
H -1.468 0.220 1.201
N 0.183 -3.542 -1.276
H 2.276 -1.899 -0.818
C 3.025 -2.296 1.540
H 1.402 3.395 1.501
H -1.554 0.683 -1.804
H 2.156 0.505 0.084
H 4.032 -2.607 1.671
H -0.115 -2.422 1.005
H -1.855 -0.991 0.002
H 0.120 -1.135 2.160
H 1.549 0.496 2.410
C 1.107 1.266 1.772
C -0.230 -2.327 -1.583
H -1.028 3.013 -1.279
C 0.487 -1.536 1.215
O 3.203 2.510 1.505
C -4.207 0.023 -1.141
N -1.447 -2.229 -2.207
H 1.333 2.758 -0.510
C 0.710 1.879 -0.667
S -3.374 1.504 -0.539
O 1.944 -1.316 -1.510
C 1.877 -1.954 1.397
H 0.279 -0.365 -2.048
C 0.574 -1.086 -1.290
N -1.988 -3.392 -2.385
H 0.086 1.420 2.133
H 3.653 1.771 1.919
S -0.973 -4.550 -1.784
C 1.127 0.779 0.316
C 0.251 -0.483 0.110
C 1.876 2.556 2.008
C -1.241 -0.107 0.184
H 0.923 1.553 -1.687
H -5.263 0.268 -1.217
H -4.089 -0.815 -0.458
C -0.767 2.244 -0.552
H -3.831 -0.251 -2.125

Structure: C#CC[C@@]1([C@@H](O)c2nnsn2)C[C@@H](SC)CC[C@H]1CCO

45
C16H24O3S2
H 2.897 1.401 -5.010
H 1.960 -0.575 -3.881
C -2.819 -0.357 -1.167
H 3.710 2.656 -2.985
C 0.568 0.482 -2.630
H -3.155 -0.111 -2.173
C 1.933 0.166 4.217
C -2.047 0.672 1.288
H -1.488 -2.027 3.978
H 0.796 -2.595 3.060
C -3.095 0.141 2.200
H -3.581 -0.962 -0.680
H 0.666 0.205 -4.774
H 1.649 2.431 -4.308
H -0.140 1.312 -2.706
H 2.378 0.877 4.868
C -1.502 -1.109 3.393
C 3.110 1.752 -2.905
S -2.612 1.221 -0.317
H 2.174 -0.100 -1.328
H 1.417 -1.708 1.677
H -2.178 -2.181 0.951
C 2.253 1.537 -4.139
H 1.541 1.306 0.596
H -1.159 -0.281 4.018
H -0.042 0.803 2.043
H 0.157 1.949 -0.322
O 0.042 -0.060 0.190
H -1.140 -3.314 1.806
C 1.434 -0.647 3.479
H -4.113 0.118 1.835
C -0.625 -1.251 2.154
H -0.532 -2.470 0.373
H -1.878 -0.894 -1.218
S -2.523 1.839 2.614
O -2.869 -0.912 3.045
H 3.786 0.898 -2.767
O 2.314 1.913 -1.742
C -1.153 -2.369 1.261
C 0.805 1.080 -0.182
H -0.001 -0.421 -2.407
C -0.610 0.100 1.428
C 1.518 0.770 -1.479
C 0.810 -1.614 2.578
C 1.347 0.329 -3.932

Structure: C#CC[C@@]1(C)CO[C@H]2S[C@@]2(SC)[C@@H]1OC[C@H]1CCCCO1